Conformers, calculated (isolated molecules, atoms numbered as in the SMILES, hydrogens last, machine-learned potential, ±0.1 kcal/mol)

**C=CCN(C)C(=O)Cc1ccccc1**

conformer: shape | ΔE (kcal/mol)
- 1: C1-C2-C3-N4 6°; C2-C3-N4-C5 87°; C3-N4-C6-O7 180°; N4-C6-C8-C9 -81°; C6-C8-C9-C10 136° | 0.00
- 2: C1-C2-C3-N4 117°; C2-C3-N4-C5 -68°; C3-N4-C6-O7 -171°; N4-C6-C8-C9 -75°; C6-C8-C9-C10 132° | 0.21
- 3: C1-C2-C3-N4 -9°; C2-C3-N4-C5 -80°; C3-N4-C6-O7 -1°; N4-C6-C8-C9 78°; C6-C8-C9-C10 43° | 0.44
- 4: C1-C2-C3-N4 118°; C2-C3-N4-C5 -74°; C3-N4-C6-O7 6°; N4-C6-C8-C9 76°; C6-C8-C9-C10 44° | 0.64
- 5: C1-C2-C3-N4 117°; C2-C3-N4-C5 -78°; C3-N4-C6-O7 5°; N4-C6-C8-C9 81°; C6-C8-C9-C10 -133° | 0.64

**C=CCN(C)C(=O)Cc1ccco1**

- 1: C1-C2-C3-N4 -118°; C2-C3-N4-C5 69°; C3-N4-C6-O7 169°; N4-C6-C8-C9 75°; C6-C8-C9-C10 56° | 0.00
- 2: C1-C2-C3-N4 -7°; C2-C3-N4-C5 -86°; C3-N4-C6-O7 -178°; N4-C6-C8-C9 81°; C6-C8-C9-C10 58° | 0.15
- 3: C1-C2-C3-N4 116°; C2-C3-N4-C5 -76°; C3-N4-C6-O7 7°; N4-C6-C8-C9 73°; C6-C8-C9-C10 41° | 0.39
- 4: C1-C2-C3-N4 -7°; C2-C3-N4-C5 -80°; C3-N4-C6-O7 -2°; N4-C6-C8-C9 78°; C6-C8-C9-C10 37° | 0.39
- 5: C1-C2-C3-N4 116°; C2-C3-N4-C5 -83°; C3-N4-C6-O7 -3°; N4-C6-C8-C9 -61°; C6-C8-C9-C10 128° | 1.23

**C=CCN(C)C(C)=O**

- 1: C1-C2-C3-N4 -7°; C2-C3-N4-C5 -84°; C3-N4-C6-C7 4° | 0.00
- 2: C1-C2-C3-N4 -117°; C2-C3-N4-C5 76°; C3-N4-C6-C7 176° | 0.43
- 3: C1-C2-C3-N4 11°; C2-C3-N4-C5 80°; C3-N4-C6-C7 -177° | 0.81
- 4: C1-C2-C3-N4 128°; C2-C3-N4-C5 84°; C3-N4-C6-C7 -9° | 1.20
- 5: C1-C2-C3-N4 -109°; C2-C3-N4-C5 -75°; C3-N4-C6-C7 -174° | 1.75